Bond dissociation enthalpy by substituent (computed, isolated molecules, 298.15 K, ±0.5 kcal/mol)

substituent: molecule; product; bond dissociation enthalpy (kcal/mol)
- dimethylamino: CN(C)CC(=O)SCO; CN(C)C[C]=O + OC[S]; 76.1
- mercapto: O=C(CS)SCO; O=[C]CS + OC[S]; 76.1
- H: CC(=O)SCO; C[C]=O + OC[S]; 76.5
- oxiranyl: O=C(CC1CO1)SCO; O=[C]CC1CO1 + OC[S]; 76.6
- fluoromethyl: O=C(CCF)SCO; O=[C]CCF + OC[S]; 77.1

- methyl: CCCCCCCC; [CH2]CC + [CH2]CCCC; 88.1
- methoxy: CCCCCCCOC; [CH2]CC + [CH2]CCCOC; 88.2
- carbamoyl: CCCCCCCC(N)=O; [CH2]CC + [CH2]CCCC(N)=O; 88.2
- hydroxy: CCCCCCCO; [CH2]CC + [CH2]CCCO; 88.8
- methylsulfonyl: CCCCCCCS(C)(=O)=O; [CH2]CC + [CH2]CCCS(C)(=O)=O; 89.2

- H: CC(=O)COC(C)=O; C[C]=O + [CH2]OC(C)=O; 81.7
- phenyl: CC(=O)OCC(=O)Cc1ccccc1; [CH2]OC(C)=O + O=[C]Cc1ccccc1; 82.4
- trifluoromethyl: CC(=O)OCC(=O)CC(F)(F)F; [CH2]OC(C)=O + O=[C]CC(F)(F)F; 82.5
- carboxy: CC(=O)OCC(=O)CC(=O)O; [CH2]OC(C)=O + O=[C]CC(=O)O; 83.7
- cyano: CC(=O)OCC(=O)CC#N; [CH2]OC(C)=O + N#CC[C]=O; 84.1